**Vibrations (computed, isolated molecules, harmonic)**

NC(=O)c1nc[nH]n1, C3H4N4O

Vibrational wavenumbers, cm⁻¹: 64, 201, 214, 254, 409, 508, 582, 596, 678, 686, 690, 814, 871, 987, 998, 1100, 1111, 1176, 1266, 1320, 1368, 1482, 1498, 1554, 1620, 1786, 3273, 3604, 3671, 3749
Zero-point energy: 228.1 kJ/mol
Entropy at 298.15 K (vibrations below 60 cm^-1 counted as 60): 344.4 J/(mol K)
Rotational constants (GHz): 5.313, 1.687, 1.281

NCCON=O, C2H6N2O2

Vibrational wavenumbers, cm⁻¹: 56, 130, 189, 267, 310, 390, 478, 607, 798, 848, 885, 902, 1043, 1087, 1145, 1228, 1299, 1386, 1395, 1410, 1489, 1492, 1667, 1701, 3049, 3053, 3099, 3115, 3508, 3595
Zero-point energy: 249.0 kJ/mol
Entropy at 298.15 K (vibrations below 60 cm^-1 counted as 60): 343.1 J/(mol K)
Rotational constants (GHz): 7.615, 2.144, 1.818

NNC(=O)[C@H](OC(F)(F)F)c1cc(C(N)=O)c(C=O)cc1N, C11H11F3N4O4

Vibrational wavenumbers, cm⁻¹: 16, 20, 33, 43, 50, 55, 85, 94, 97, 128, 154, 179, 198, 224, 238, 257, 273, 297, 311, 337, 359, 373, 412, 449, 463, 469, 474, 481, 513, 522, 555, 587, 605, 624, 639, 674, 684, 698, 706, 720, 728, 747, 804, 809, 817, 880, 891, 919, 936, 981, 1021, 1028, 1061, 1105, 1133, 1158, 1191, 1199, 1206, 1219, 1271, 1280, 1304, 1315, 1322, 1324, 1352, 1365, 1387, 1409, 1449, 1474, 1543, 1554, 1605, 1641, 1649, 1685, 1705, 1732, 1734, 1750, 2962, 3074, 3161, 3222, 3473, 3474, 3478, 3552, 3641, 3662, 3691
Zero-point energy: 623.1 kJ/mol
Entropy at 298.15 K (vibrations below 60 cm^-1 counted as 60): 632.4 J/(mol K)
Rotational constants (GHz): 0.404, 0.172, 0.155

P/C=C/Oc1ccccc1, C8H9OP

Vibrational wavenumbers, cm⁻¹: 43, 66, 104, 168, 208, 274, 290, 338, 420, 472, 523, 590, 623, 704, 768, 783, 795, 827, 840, 904, 909, 915, 975, 983, 1001, 1018, 1044, 1099, 1131, 1146, 1172, 1189, 1234, 1277, 1324, 1349, 1357, 1492, 1530, 1640, 1643, 1681, 2404, 2406, 3162, 3180, 3187, 3194, 3204, 3210, 3216
Zero-point energy: 382.9 kJ/mol
Entropy at 298.15 K (vibrations below 60 cm^-1 counted as 60): 410.4 J/(mol K)
Rotational constants (GHz): 3.990, 0.446, 0.408

P/C=C\Oc1ccccc1, C8H9OP

Vibrational wavenumbers, cm⁻¹: 33, 53, 93, 155, 164, 270, 390, 418, 429, 495, 529, 621, 646, 687, 703, 733, 769, 833, 840, 862, 912, 935, 943, 982, 1000, 1018, 1043, 1069, 1098, 1104, 1171, 1187, 1234, 1281, 1324, 1353, 1382, 1492, 1530, 1640, 1644, 1679, 2407, 2432, 3168, 3186, 3194, 3198, 3204, 3211, 3216
Zero-point energy: 382.6 kJ/mol
Entropy at 298.15 K (vibrations below 60 cm^-1 counted as 60): 410.9 J/(mol K)
Rotational constants (GHz): 3.563, 0.503, 0.467

C=Cc1cnc(C(N)=O)[nH]1, C6H7N3O

Vibrational wavenumbers, cm⁻¹: 66, 107, 126, 141, 232, 264, 286, 383, 464, 537, 575, 596, 624, 640, 678, 712, 737, 794, 855, 910, 994, 1009, 1031, 1054, 1103, 1165, 1199, 1282, 1321, 1360, 1427, 1456, 1493, 1530, 1589, 1622, 1692, 1757, 3153, 3181, 3250, 3256, 3597, 3649, 3746
Zero-point energy: 344.8 kJ/mol
Entropy at 298.15 K (vibrations below 60 cm^-1 counted as 60): 396.6 J/(mol K)
Rotational constants (GHz): 3.246, 0.841, 0.668